A relaxed molecule, computed positions (Å). Atoms in the order of the SMILES, hydrogens last

atom x y z
N1 -3.199 -0.262 1.869
N2 -2.621 -0.114 0.899
C3 -1.937 0.054 -0.194
C4 -0.571 0.671 -0.135
C5 0.521 -0.298 -0.580
O6 0.491 -1.488 0.193
C7 1.909 0.280 -0.386
O8 2.172 0.552 0.975
H9 -2.468 -0.174 -1.104
H10 -0.356 0.989 0.885
H11 -0.533 1.559 -0.770
H12 0.386 -0.538 -1.641
H13 -0.428 -1.766 0.259
H14 1.996 1.224 -0.923
H15 2.642 -0.420 -0.795
H16 1.996 -0.266 1.449

SMILES: [N-]=[N+]=CC[C@H](O)CO